Bonds broken and formed (computed, isolated molecules, 298.15 K, bond dissociation enthalpies in kJ/mol, from a machine-learned potential, ±2 kJ/mol)

Nc1ncc(-c2ccccc2)cn1 + [H][H] -> Nc1ncccn1 + c1ccccc1: ΔH -14.8 kJ/mol
  broken: C-C in Nc1ncc(-c2ccccc2)cn1 505.3, H-H in [H][H] 435.4
  formed: C-H in Nc1ncccn1 484.5, C-H in c1ccccc1 471.0

Nc1ncc(C=O)cn1 + CCl -> CC(=O)c1cnc(N)nc1 + Cl: ΔH -58.0 kJ/mol
  broken: C-H in Nc1ncc(C=O)cn1 378.7, C-Cl in CCl 349.7
  formed: C-C in CC(=O)c1cnc(N)nc1 355.3, H-Cl in Cl 431.1

Nc1ncc(CO)cn1 + ClCl -> Cl + Nc1ncc(CO)c(Cl)n1: ΔH -131.1 kJ/mol
  broken: H-C in Nc1ncc(CO)cn1 446.4, Cl-Cl in ClCl 242.0
  formed: H-Cl in Cl 431.1, C-Cl in Nc1ncc(CO)c(Cl)n1 388.4